**Computed effects of one substituent (gas phase, 298.15 K, ±1.9 kJ/mol)**

**Bond dissociation enthalpy**

substituent: molecule | product | bond dissociation enthalpy (kJ/mol)
- hydroxymethyl: CSCC(CO)CO | [CH2]C(CO)CSC + [OH] | 393
- H: CSCCCO | [CH2]CCSC + [OH] | 400
- methoxy: COC(CO)CSC | [CH2]C(CSC)OC + [OH] | 401
- methyl: CSCC(C)CO | [CH2]C(C)CSC + [OH] | 401
- methoxycarbonyl: COC(=O)C(CO)CSC | [CH2]C(CSC)C(=O)OC + [OH] | 404
- hydroxy: CSCC(O)CO | [CH2]C(O)CSC + [OH] | 405

- 4-pyridyl: Nc1ccc(C(=C=O)Cc2ccncc2)cc1 | Nc1ccc(C(=C=O)[CH]c2ccncc2)cc1 + [H] | 345
- methylsulfonyl: CS(=O)(=O)CC(=C=O)c1ccc(N)cc1 | CS(=O)(=O)[CH]C(=C=O)c1ccc(N)cc1 + [H] | 362
- carbamoyl: NC(=O)CC(=C=O)c1ccc(N)cc1 | NC(=O)[CH]C(=C=O)c1ccc(N)cc1 + [H] | 363
- methoxymethyl: COCCC(=C=O)c1ccc(N)cc1 | COC[CH]C(=C=O)c1ccc(N)cc1 + [H] | 371
- phenoxy: Nc1ccc(C(=C=O)COc2ccccc2)cc1 | Nc1ccc(C(=C=O)[CH]Oc2ccccc2)cc1 + [H] | 373
- H: CC(=C=O)c1ccc(N)cc1 | [CH2]C(=C=O)c1ccc(N)cc1 + [H] | 379

**Deprotonation enthalpy**

substituent: molecule | product | deprotonation enthalpy (kJ/mol)
- nitro: CC(N)[N+](=O)[O-] | C[C-](N)[N+](=O)[O-] | 1496
- formyl: CC(N)C=O | C[C-](N)C=O | 1520
- acetyl: CC(=O)C(C)N | CC(=O)[C-](C)N | 1536
- carboxy: alanine (CC(N)C(=O)O) | C[C-](N)C(=O)O | 1550
- methylsulfonyl: CC(N)S(C)(=O)=O | C[C-](N)S(C)(=O)=O | 1562
- methoxycarbonyl: COC(=O)C(C)N | COC(=O)[C-](C)N | 1563
- cyano: CC(N)C#N | C[C-](N)C#N | 1582
- carbamoyl: CC(N)C(N)=O | C[C-](N)C(N)=O | 1583